## Bond dissociation enthalpies (calculated, gas phase, 298.15 K, from a machine-learned potential, ±0.03 eV)

### CC(C)(C)c1cccc2ccc(C#N)cc12

bond: radicals formed, bond dissociation enthalpy (eV)
C-C: CC(C)(C)c1cccc2cc[c]cc12 + [C]#N, 5.819
C-H: CC(C)(C)c1cccc2c[c]c(C#N)cc12 + [H], 4.978
C-H: CC(C)(C)c1cc[c]c2ccc(C#N)cc12 + [H], 4.927
C-H: CC(C)(C)c1cccc2[c]cc(C#N)cc12 + [H], 4.916
C-H: CC(C)(C)c1c[c]cc2ccc(C#N)cc12 + [H], 4.886
C-H: CC(C)(C)c1[c]ccc2ccc(C#N)cc12 + [H], 4.778
C-H: CC(C)(C)c1cccc2ccc(C#N)[c]c12 + [H], 4.751
C-H: [CH2]C(C)(C)c1cccc2ccc(C#N)cc12 + [H], 4.314
C-C: C[C](C)C + N#Cc1ccc2ccc[c]c2c1, 4.088
C-C: [CH3] + C[C](C)c1cccc2ccc(C#N)cc12, 3.197

### CC(=O)OCNS(=O)(=O)c1cccc(Br)c1

C-H: CC(=O)OCNS(=O)(=O)c1[c]ccc(Br)c1 + [H], 5.021
C-H: CC(=O)OCNS(=O)(=O)c1[c]c(Br)ccc1 + [H], 5.007
C-H: CC(=O)OCNS(=O)(=O)c1cc[c]c(Br)c1 + [H], 4.961
C-H: CC(=O)OCNS(=O)(=O)c1c[c]cc(Br)c1 + [H], 4.913
N-H: CC(=O)OC[N]S(=O)(=O)c1cccc(Br)c1 + [H], 4.673
C-O: C[C]=O + [O]CNS(=O)(=O)c1cccc(Br)c1, 4.446
C-H: CC(=O)O[CH]NS(=O)(=O)c1cccc(Br)c1 + [H], 4.352
C-H: [CH2]C(=O)OCNS(=O)(=O)c1cccc(Br)c1 + [H], 4.288
C-C: [CH3] + O=[C]OCNS(=O)(=O)c1cccc(Br)c1, 4.195
C-N: [CH2]OC(C)=O + [NH]S(=O)(=O)c1cccc(Br)c1, 4.119
C-O: CC([O])=O + [CH2]NS(=O)(=O)c1cccc(Br)c1, 3.895
C-S: CC(=O)OCN[S](=O)=O + Brc1c[c]ccc1, 3.734
C-Br: CC(=O)OCNS(=O)(=O)c1c[c]ccc1 + [Br], 3.540
N-S: CC(=O)OC[NH] + O=[S](=O)c1cccc(Br)c1, 3.409

### CC=CC(=O)CSC

C-H: CC=[C]C(=O)CSC + [H], 4.763
C-H: C[C]=CC(=O)CSC + [H], 4.684
C-C: [CH3] + [CH]=CC(=O)CSC, 4.449
C-C: [CH]=CC + CSC[C]=O, 4.239
C-H: [CH2]SCC(=O)C=CC + [H], 4.100
C-H: [CH2]C=CC(=O)CSC + [H], 3.667
C-H: CC=CC(=O)[CH]SC + [H], 3.638
C-C: CC=C[C]=O + [CH2]SC, 3.286
C-S: CC=CC(=O)C[S] + [CH3], 3.260
C-S: [CH2]C(=O)C=CC + C[S], 2.926